# Calculated reaction thermochemistry (gas phase, 298.15 K, ±0.7 kcal/mol)

reaction	ΔH (kcal/mol)
S=C(CCl)OCc1ccco1 + ClCl -> S=C(CCl)OC(Cl)c1ccco1 + Cl	-26.6
S=C(CCl)OCc1ccco1 + ClCl -> S=C(CCl)OCc1cc(Cl)co1 + Cl	-25.7
S=C(CCl)OCc1ccco1 + C -> COC(=S)CCl + Cc1ccco1	2.3
S=C(CCl)OCc1ccco1 + O[N+](=O)[O-] -> O=[N+]([O-])c1ccoc1COC(=S)CCl + O	-26.4
S=C(CCl)OCc1ccco1 + C -> CCCl + S=COCc1ccco1	4.1
S=C(CCl)OCc1ccco1 + O -> OCC(=S)OCc1ccco1 + Cl	0.9
S=C(CCl)OCc1ccco1 + ClCl -> S=C(OCc1ccco1)C(Cl)Cl + Cl	-24.8
S=C(CCl)OCc1ccco1 + O[N+](=O)[O-] -> O=[N+]([O-])c1coc(COC(=S)CCl)c1 + O	-26.3
C=CC(N)C(=O)NCO + O -> C=CC(N)C(=O)O + NCO	8.4
C=CC(N)C(=O)NCO + Br -> CC(Br)C(N)C(=O)NCO	-20.6
C=CC(N)C(=O)NCO + Br -> NC(CCBr)C(=O)NCO	-17.2
C=CC(N)C(=O)NCO + [H][H] -> CCC(N)C(=O)NCO	-30.7
C=CC(N)C(=O)NCO + ClCl -> C=CC(N)(Cl)C(=O)NCO + Cl	-30.2
C=CC(N)C(=O)NCO + ClCl -> C=CC(N)C(=O)NC(O)Cl + Cl	-31.8
C=CC(N)C(=O)NCO + O -> NC(CCO)C(=O)NCO	-10.7
C=CC(N)C(=O)NCO + O -> CC(O)C(N)C(=O)NCO	-15.1
NCC1CCN(C(N)=O)C(=O)C1 + ClCl -> NCC1CC(=O)N(C(N)=O)CC1Cl + Cl	-30.7
NCC1CCN(C(N)=O)C(=O)C1 + ClCl -> NC(=O)N1CCC(C(N)Cl)CC1=O + Cl	-35.3
NCC1CCN(C(N)=O)C(=O)C1 + O -> N + NCC1CCN(C(=O)O)C(=O)C1	1.3
NCC1CCN(C(N)=O)C(=O)C1 + C -> CC1CCN(C(N)=O)C(=O)C1 + CN	4.5
CCC1CC(Br)CCC1N + N -> CCC1CC(N)CCC1N + Br	5.9
CCC1CC(Br)CCC1N -> CCC1CC=CCC1N + Br	18.5
CCC1CC(Br)CCC1N + ClCl -> CCC1(Cl)CC(Br)CCC1N + Cl	-33.7
CCC1CC(Br)CCC1N + C -> CC + CC1CC(Br)CCC1N	2.2
CCC1CC(Br)CCC1N + Cl -> CCC1CC(Cl)CCC1N + Br	1.9
CCC1CC(Br)CCC1N + ClCl -> CC(Cl)C1CC(Br)CCC1N + Cl	-32.3
CCC1CC(Br)CCC1N -> CCC1C=CCCC1N + Br	18.5
O=P(O)(O)c1ncccc1O + ClCl -> O=P(O)(O)c1nc(Cl)ccc1O + Cl	-29.5
O=P(O)(O)c1ncccc1O + O[N+](=O)[O-] -> O=[N+]([O-])c1ccc(O)c(P(=O)(O)O)n1 + O	-28.2
O=P(O)(O)c1ncccc1O + O[N+](=O)[O-] -> O=[N+]([O-])c1ccnc(P(=O)(O)O)c1O + O	-21.5
O=P(O)(O)c1ncccc1O + ClCl -> O=P(O)(O)c1nccc(Cl)c1O + Cl	-27.1
C[Si](C)(C)C(=O)CCC(=O)Br + C#N -> C[Si](C)(C)C(O)(C#N)CCC(=O)Br	-15.0
C[Si](C)(C)C(=O)CCC(=O)Br + NO -> C[Si](C)(C)C(CCC(=O)Br)=NO + O	-16.6
C[Si](C)(C)C(=O)CCC(=O)Br + Cl -> C[Si](C)(C)C(=O)CCC(=O)Cl + Br	0.9
C[Si](C)(C)C(=O)CCC(=O)Br + C -> CCCC(=O)Br + C[Si](C)(C)C=O	12.0
C[Si](C)(C)C(=O)CCC(=O)Br + [H][H] -> C[Si](C)(C)C(O)CCC(=O)Br	-16.2
C[Si](C)(C)C(=O)CCC(=O)Br + O -> C[Si](C)(C)C(O)(O)CCC(=O)Br	-5.2
C[Si](C)(C)C(=O)CCC(=O)Br + CN -> CN=C(CCC(=O)Br)[Si](C)(C)C + O	-3.8
C[Si](C)(C)C(=O)CCC(=O)Br + CO -> COC(O)(CCC(=O)Br)[Si](C)(C)C	-8.4